# Geometry and vibrations (computed, isolated molecules, Å, at the energy minimum)

## C[C@@H](CC#CN(C)C)N(C)[C@@H]1C[C@@H](CO)[C@]2(C)CNC[C@H]2N1, C17H32N4O

54
C[C@@H](CC#CN(C)C)N(C)[C@@H]1C[C@@H](CO)[C@]2(C)CNC[C@H]2N1 C17H32N4O
H -0.237 -2.231 1.539
C -0.698 0.004 -2.988
H -2.055 1.633 3.569
H -2.834 1.684 -2.195
O 3.110 -3.258 -1.392
H -1.817 -0.780 2.688
C 0.902 0.450 2.256
C 0.859 0.115 0.778
C 3.003 -1.228 1.032
H 1.204 -3.584 -1.893
H 1.872 0.866 2.539
H 3.581 -0.692 0.283
N -0.274 0.737 -1.807
H -2.548 3.236 -1.455
H 1.200 1.984 0.035
C -2.873 1.176 0.954
H 1.731 1.325 -2.181
H -3.665 1.132 4.123
N 1.492 1.033 -0.148
H 3.178 -0.733 1.987
H -0.114 0.236 -3.890
C -2.869 -0.715 2.390
H -3.488 -1.121 3.190
H 1.499 -1.116 -2.750
H 1.266 -2.795 2.276
H -0.734 3.936 -2.989
H 1.302 -1.027 3.638
H 0.533 2.796 -3.436
C -0.506 2.878 -3.119
H -0.637 -1.068 -2.812
C -2.542 1.630 -0.117
C -2.236 2.189 -1.432
H 3.394 -2.244 1.141
H -1.137 2.498 -3.922
C -3.109 1.540 3.281
C 1.510 -1.269 0.700
C 1.217 -1.793 -0.711
C 0.761 -1.921 1.863
C 1.716 -0.769 -1.741
H -0.197 -0.025 0.512
C 1.169 0.646 -1.523
H -1.740 0.234 -3.198
N -3.286 0.661 2.134
C -0.753 2.123 -1.812
N 0.641 -0.862 2.895
H 1.531 -3.863 -0.185
H 0.124 -1.856 -0.784
H -0.217 2.643 -1.018
H 3.634 -2.938 -0.657
H -3.500 2.525 3.042
H -3.031 -1.304 1.491
H 2.800 -0.698 -1.681
H 0.130 1.172 2.527
C 1.738 -3.193 -1.027

Frequencies (harmonic, cm-1): 25, 37, 44, 72, 74, 83, 102, 110, 124, 149, 173, 190, 206, 211, 217, 224, 239, 252, 256, 268, 278, 287, 294, 297, 314, 318, 331, 371, 377, 396, 409, 432, 460, 468, 507, 525, 536, 544, 569, 581, 635, 659, 694, 719, 740, 763, 798, 833, 871, 883, 895, 904, 923, 926, 938, 960, 968, 973, 991, 1026, 1041, 1050, 1065, 1076, 1087, 1091, 1098, 1112, 1129, 1133, 1150, 1154, 1165, 1175, 1182, 1182, 1195, 1200, 1206, 1222, 1231, 1248, 1251, 1254, 1276, 1289, 1294, 1305, 1332, 1347, 1356, 1359, 1369, 1373, 1391, 1397, 1399, 1401, 1408, 1416, 1418, 1429, 1430, 1444, 1446, 1457, 1471, 1479, 1483, 1491, 1492, 1499, 1502, 1504, 1507, 1509, 1511, 1513, 1516, 1520, 1530, 1536, 1542, 2310, 2955, 2960, 2983, 2989, 2998, 3001, 3005, 3012, 3023, 3025, 3029, 3037, 3058, 3064, 3073, 3082, 3083, 3085, 3088, 3088, 3090, 3098, 3114, 3114, 3119, 3128, 3136, 3138, 3143, 3541, 3572, 3860
Zero-point energy: 13.272 eV
Entropy at 298.15 K (vibrations below 60 cm^-1 counted as 60): 669.1 J/(mol K)
Rotational constants (GHz): 0.332, 0.244, 0.170

## C[C@@H](CC#CN(C)C)N(C)[C@@H]1C[C@H](CO)[C@@]2(C)CNC[C@@H]2N1, C17H32N4O

54
C[C@@H](CC#CN(C)C)N(C)[C@@H]1C[C@H](CO)[C@@]2(C)CNC[C@@H]2N1 C17H32N4O
H 3.313 1.996 -0.706
C -2.532 -2.727 -0.388
H -0.394 3.922 1.760
O 3.250 2.257 0.215
H 1.179 3.247 2.141
C -1.032 -0.276 0.744
C -1.628 -1.240 2.907
C 0.400 -0.015 1.227
H 0.377 0.285 2.276
C -0.369 -3.320 0.799
H 0.389 -0.433 -2.716
C 1.071 -2.443 -1.275
H 0.189 -3.150 1.723
H 0.357 -1.806 -3.843
H 3.378 -2.309 -3.587
H -0.960 -0.617 -0.297
C 1.101 1.078 0.406
C 0.176 2.994 1.798
C 0.240 2.345 0.416
H 2.176 -3.615 -3.498
H -2.578 -3.760 -0.733
H -0.302 2.347 2.530
H -2.249 3.651 0.600
H -0.759 5.007 -0.453
C 2.526 1.247 0.904
H -2.055 -2.145 -1.175
H -2.302 -3.241 1.657
H -2.732 0.784 0.515
H 2.532 1.544 1.952
H 1.678 -0.619 -3.916
H 1.158 0.730 -0.636
N 1.802 -1.910 -2.286
C 2.714 -2.855 -2.920
C 1.006 -1.154 -3.247
C -1.841 3.259 -0.335
N -1.782 0.985 0.806
N -0.753 4.097 -0.885
H 0.973 -0.940 1.157
H 1.297 4.132 -0.306
H -2.659 3.169 -1.051
C 0.419 -2.874 -0.352
H -3.544 -2.357 -0.242
H -1.731 -0.207 3.236
H 0.896 2.956 -1.557
C -1.149 1.933 -0.087
H -0.530 -4.398 0.724
H -2.424 -1.824 3.367
C 0.541 3.420 -0.631
C -1.759 -2.644 0.920
H 3.306 -3.348 -2.155
H 3.043 0.285 0.834
H -0.667 -1.625 3.274
H -0.981 1.472 -1.079
N -1.777 -1.290 1.465

Frequencies (harmonic, cm-1): 17, 26, 43, 51, 63, 80, 90, 129, 138, 144, 154, 170, 178, 185, 219, 223, 227, 237, 241, 256, 270, 275, 283, 294, 304, 325, 338, 344, 358, 380, 400, 436, 451, 465, 478, 487, 554, 573, 582, 594, 626, 630, 640, 724, 736, 767, 810, 849, 887, 904, 906, 910, 930, 931, 946, 968, 977, 1019, 1031, 1044, 1053, 1060, 1070, 1073, 1086, 1092, 1116, 1122, 1124, 1131, 1142, 1157, 1163, 1169, 1179, 1180, 1191, 1199, 1221, 1225, 1231, 1244, 1249, 1252, 1282, 1292, 1302, 1314, 1328, 1349, 1350, 1354, 1358, 1380, 1388, 1393, 1397, 1406, 1412, 1420, 1425, 1429, 1438, 1443, 1447, 1453, 1465, 1469, 1478, 1482, 1490, 1496, 1498, 1503, 1504, 1506, 1506, 1514, 1516, 1522, 1523, 1523, 1540, 2314, 2874, 2962, 2970, 2986, 2992, 2994, 3005, 3014, 3025, 3028, 3040, 3042, 3046, 3057, 3064, 3070, 3072, 3090, 3095, 3096, 3108, 3113, 3113, 3115, 3125, 3130, 3135, 3135, 3147, 3503, 3577, 3835
Zero-point energy: 13.253 eV
Entropy at 298.15 K (vibrations below 60 cm^-1 counted as 60): 679.5 J/(mol K)
Rotational constants (GHz): 0.325, 0.227, 0.174